Computed electron affinities of radicals (isolated molecules, 298.15 K, machine-learned potential, ±2 kJ/mol):

| radical | anion | electron affinity (kJ/mol) |
| --- | --- | --- |
| O=C(OCc1ccccc1)[C](O)S | O=C(OCc1ccccc1)[C-](O)S | 159 |
| O=C(OCc1ccccc1)C(O)[S] | O=C(OCc1ccccc1)C(O)[S-] | 278 |